Reaction thermochemistry (computed, isolated molecules, 298.15 K, machine-learned potential, ±0.6 kcal/mol):

| reaction | type | ΔH (kcal/mol) | ΔG (kcal/mol) |
| --- | --- | --- | --- |
| O=CC1CN(F)CCO1 + ClCl → O=CC1(Cl)CN(F)CCO1 + Cl | chlorination of a saturated carbon | -29.7 | -28.6 |
| O=CC1CN(F)CCO1 + CN → CN=CC1CN(F)CCO1 + O | imine formation with methylamine | -5.6 | -4.1 |
| O=CC1CN(F)CCO1 + CO → COC(O)C1CN(F)CCO1 | addition of methanol to the carbonyl group | -14.3 | -1.1 |
| O=CC1CN(F)CCO1 + C#N → N#CC(O)C1CN(F)CCO1 | addition of hydrogen cyanide to the carbonyl group | -15.5 | -3.9 |
| O=CC1CN(S)CCO1 + ClCl → O=CC1OCCN(S)C1Cl + Cl | chlorination of a saturated carbon | -32.7 | -31.7 |
| O=CC1CN(S)CCO1 + ClCl → O=CC1CN(S)CC(Cl)O1 + Cl | chlorination of a saturated carbon | -29.9 | -29.4 |
| O=CC1CN(S)CCO1 + O → OC(O)C1CN(S)CCO1 | hydration of the carbonyl group | -8.1 | 3.6 |
| O=CC1CN(S)CCO1 + OO → O=C(O)C1CN(S)CCO1 + O | oxidation of the C(=O)-H group with hydrogen peroxide | -86.7 | -84.7 |